## Bond lengths and angles, computed (gas phase, atoms numbered as in the SMILES, hydrogens last)

### FC(F)(F)[C@H]1CCC[C@H](S)O1

bond: length (Å)
- F1-C2: 1.332
- C2-F3: 1.334
- C2-F4: 1.340
- C2-C5: 1.514
- C5-C6: 1.519
- C6-C7: 1.525
- C7-C8: 1.524
- C8-C9: 1.523
- C9-S10: 1.832
- C9-O11: 1.411
- O11-C5: 1.414

angle: value (degrees)
- F1-C2-F3: 107.7
- F1-C2-F4: 107.5
- F1-C2-C5: 111.8
- F3-C2-F4: 107.5
- F3-C2-C5: 112.5
- F4-C2-C5: 109.7
- C2-C5-C6: 112.4
- C2-C5-O11: 105.7
- C6-C5-O11: 112.0
- C5-C6-C7: 109.0
- C6-C7-C8: 109.6
- C7-C8-C9: 111.1
- C8-C9-S10: 109.1
- C8-C9-O11: 111.7

### FC(F)(F)[C@H]1CCC[C@@H](S)O1

bond: length (Å)
- F1-C2: 1.332
- C2-F3: 1.332
- C2-F4: 1.341
- C2-C5: 1.516
- C5-C6: 1.519
- C6-C7: 1.525
- C7-C8: 1.526
- C8-C9: 1.519
- C9-S10: 1.798
- C9-O11: 1.421
- O11-C5: 1.412

angle: value (degrees)
- F1-C2-F3: 107.8
- F1-C2-F4: 107.5
- F1-C2-C5: 111.7
- F3-C2-F4: 107.6
- F3-C2-C5: 112.4
- F4-C2-C5: 109.7
- C2-C5-C6: 112.5
- C2-C5-O11: 106.1
- C6-C5-O11: 111.5
- C5-C6-C7: 108.9
- C6-C7-C8: 110.5
- C7-C8-C9: 109.7
- C8-C9-S10: 109.4
- C8-C9-O11: 111.1

### O=C1N[C@H](c2ccccc2)[C@@H]1c1ccncc1

bond: length (Å)
- O1=C2: 1.202
- C2-N3: 1.365
- N3-C4: 1.461
- C4-C5: 1.499
- C5:C6: 1.394
- C6:C7: 1.389
- C7:C8: 1.391
- C8:C9: 1.390
- C9:C10: 1.391
- C4-C11: 1.581
- C11-C12: 1.496
- C12:C13: 1.390
- C13:C14: 1.392
- C14:N15: 1.333
- N15:C16: 1.337
- C16:C17: 1.387
- C11-C2: 1.540
- C17:C12: 1.394
- C10:C5: 1.393

angle: value (degrees)
- O1-C2-N3: 132.8
- O1-C2-C11: 135.6
- N3-C2-C11: 91.6
- C2-N3-C4: 96.7
- N3-C4-C5: 116.4
- N3-C4-C11: 86.5
- C5-C4-C11: 117.7
- C4-C5-C6: 121.4
- C4-C5-C10: 119.3
- C6-C5-C10: 119.2
- C5-C6-C7: 120.3
- C6-C7-C8: 120.2
- C7-C8-C9: 119.8
- C8-C9-C10: 119.9